**Computed geometry and vibrations (isolated molecules, Å, at the energy minimum)**

C[C@@]1(Cl)CS[C@@H](Cl)[C@]2(Cl)C[C@]21[C@H](O)[C@H](O)C(F)(F)C(F)(F)F, C11H12Cl3F5O2S:

34
C[C@@]1(Cl)CS[C@@H](Cl)[C@]2(Cl)C[C@]21[C@H](O)[C@H](O)C(F)(F)C(F)(F)F C11H12Cl3F5O2S
C -2.95 -0.35 -0.56
C -1.87 0.22 0.35
Cl -1.75 1.97 -0.18
C -2.32 0.21 1.85
S -1.09 -0.17 3.18
C 0.06 -1.46 2.48
Cl 0.25 -2.82 3.59
C -0.52 -1.77 1.13
Cl -1.99 -2.74 1.36
C -0.09 -1.80 -0.32
C -0.53 -0.48 0.28
C 0.76 0.37 0.41
O 0.77 1.42 1.33
C 1.12 1.03 -0.96
O 0.35 0.62 -2.06
C 2.57 0.73 -1.31
F 3.35 1.11 -0.28
F 2.76 -0.59 -1.50
C 3.10 1.45 -2.57
F 4.42 1.35 -2.61
F 2.78 2.74 -2.52
F 2.60 0.93 -3.68
H -3.88 0.21 -0.42
H -3.14 -1.40 -0.34
H -2.64 -0.26 -1.60
H -2.68 1.19 2.15
H -3.13 -0.51 1.96
H 1.04 -1.01 2.41
H -0.78 -2.37 -0.93
H 0.94 -1.87 -0.62
H 1.56 -0.34 0.65
H 0.35 1.14 2.16
H 1.05 2.11 -0.79
H -0.46 1.13 -2.04

Vibrational wavenumbers, cm⁻¹: 29, 45, 51, 72, 101, 107, 130, 148, 149, 167, 194, 204, 217, 224, 233, 246, 249, 264, 275, 288, 303, 316, 350, 353, 372, 382, 413, 420, 434, 461, 472, 496, 515, 530, 553, 562, 586, 603, 632, 654, 655, 690, 722, 738, 765, 807, 819, 856, 877, 913, 925, 944, 990, 1020, 1066, 1070, 1107, 1116, 1136, 1150, 1154, 1158, 1186, 1193, 1223, 1229, 1235, 1255, 1266, 1288, 1296, 1311, 1317, 1342, 1372, 1395, 1417, 1428, 1434, 1461, 1478, 1489, 1494, 1508, 3015, 3059, 3084, 3094, 3134, 3145, 3151, 3156, 3175, 3248, 3634, 3798
Zero-point energy: 609 kJ/mol
Entropy at 298.15 K (vibrations below 60 cm^-1 counted as 60): 636.4 J/(mol K)
Rotational constants (GHz): 0.365, 0.136, 0.122

C[C@@]1(Cl)CS[C@H](Cl)[C@@]2(Cl)C[C@@]12[C@@H](O)[C@@H](O)C(F)(F)C(F)(F)F, C11H12Cl3F5O2S:

34
C[C@@]1(Cl)CS[C@H](Cl)[C@@]2(Cl)C[C@@]12[C@@H](O)[C@@H](O)C(F)(F)C(F)(F)F C11H12Cl3F5O2S
C 1.74 0.33 -1.85
C 1.61 -0.49 -0.58
Cl 0.80 -2.05 -1.06
C 3.03 -0.86 -0.15
S 3.27 -1.75 1.41
C 1.72 -1.51 2.30
Cl 0.65 -2.96 2.20
C 0.95 -0.26 1.95
Cl -0.38 -0.06 3.09
C 1.65 0.99 1.54
C 0.81 0.23 0.52
C -0.48 0.95 0.16
O -0.12 2.06 -0.65
C -1.54 0.04 -0.50
O -1.83 -1.06 0.31
C -2.87 0.78 -0.64
F -2.72 1.81 -1.52
F -3.26 1.32 0.53
C -4.04 -0.08 -1.17
F -5.03 0.72 -1.57
F -3.63 -0.78 -2.23
F -4.51 -0.90 -0.26
H 0.78 0.51 -2.33
H 2.39 -0.20 -2.55
H 2.18 1.30 -1.62
H 3.45 -1.50 -0.93
H 3.61 0.06 -0.12
H 2.01 -1.46 3.34
H 2.72 0.98 1.47
H 1.21 1.92 1.89
H -0.91 1.30 1.10
H -0.91 2.59 -0.81
H -1.23 -0.24 -1.50
H -1.12 -1.70 0.23

Vibrational wavenumbers, cm⁻¹: 24, 33, 45, 68, 90, 95, 117, 119, 150, 175, 188, 193, 204, 240, 245, 251, 272, 278, 293, 301, 315, 323, 337, 346, 364, 369, 378, 402, 411, 438, 442, 467, 477, 509, 517, 539, 576, 605, 624, 655, 686, 708, 747, 768, 772, 806, 828, 893, 925, 936, 971, 981, 1015, 1043, 1068, 1080, 1094, 1115, 1134, 1135, 1144, 1158, 1179, 1218, 1225, 1244, 1251, 1266, 1269, 1278, 1289, 1302, 1320, 1343, 1367, 1380, 1415, 1425, 1436, 1469, 1478, 1487, 1496, 1502, 3055, 3062, 3063, 3086, 3112, 3121, 3135, 3160, 3175, 3253, 3770, 3845
Zero-point energy: 610 kJ/mol
Entropy at 298.15 K (vibrations below 60 cm^-1 counted as 60): 641.1 J/(mol K)
Rotational constants (GHz): 0.372, 0.145, 0.138

C[C@@]1(Cl)Cc2cc([Si@@](C)(CCl)CC(F)(F)F)ccc2O[C@@]1(F)Cl, C14H15Cl3F4OSi:

38
C[C@@]1(Cl)Cc2cc([Si@@](C)(CCl)CC(F)(F)F)ccc2O[C@@]1(F)Cl C14H15Cl3F4OSi
C 3.96 -0.62 -3.44
C 3.36 -0.71 -2.05
Cl 4.39 0.25 -0.93
C 1.94 -0.16 -1.99
C 1.28 -0.50 -0.68
C 0.15 0.18 -0.24
C -0.47 -0.11 0.98
Si -1.97 0.84 1.55
C -2.67 0.09 3.11
C -1.52 2.63 1.92
Cl -0.97 3.48 0.44
C -3.21 0.80 0.13
C -4.56 1.40 0.40
F -5.34 1.40 -0.69
F -4.47 2.67 0.82
F -5.22 0.72 1.35
C 0.09 -1.12 1.77
C 1.21 -1.82 1.35
C 1.79 -1.51 0.13
O 2.92 -2.23 -0.20
C 3.35 -2.14 -1.49
F 4.58 -2.67 -1.50
Cl 2.33 -3.19 -2.55
H 3.97 0.42 -3.75
H 3.36 -1.20 -4.14
H 4.98 -1.00 -3.44
H 1.37 -0.59 -2.82
H 1.98 0.92 -2.13
H -0.23 0.98 -0.87
H -1.93 0.11 3.91
H -3.54 0.65 3.44
H -2.97 -0.94 2.95
H -0.71 2.69 2.64
H -2.37 3.19 2.30
H -3.37 -0.23 -0.18
H -2.78 1.34 -0.72
H -0.36 -1.38 2.72
H 1.64 -2.61 1.95

Vibrational wavenumbers, cm⁻¹: 12, 18, 24, 46, 53, 55, 93, 104, 121, 135, 138, 170, 177, 181, 183, 196, 210, 241, 260, 273, 279, 300, 308, 327, 337, 354, 374, 375, 411, 423, 446, 463, 508, 531, 539, 554, 574, 607, 628, 650, 665, 688, 703, 708, 722, 739, 760, 775, 796, 813, 822, 840, 850, 870, 893, 920, 926, 966, 978, 988, 1064, 1106, 1118, 1125, 1128, 1148, 1155, 1193, 1198, 1207, 1229, 1244, 1256, 1271, 1284, 1297, 1301, 1304, 1318, 1325, 1363, 1419, 1433, 1442, 1452, 1465, 1467, 1471, 1496, 1504, 1531, 1624, 1652, 3034, 3050, 3059, 3062, 3075, 3104, 3117, 3118, 3127, 3140, 3142, 3154, 3164, 3180, 3210
Zero-point energy: 708 kJ/mol
Entropy at 298.15 K (vibrations below 60 cm^-1 counted as 60): 685.2 J/(mol K)
Rotational constants (GHz): 0.377, 0.085, 0.082